(ZnO)10 clusters by shape (±0.4 kcal/mol), computed

| shape | neighbours per atom | length × width × height (Å) | energy above the lowest of the shapes tried (kcal/mol) |
| --- | --- | --- | --- |
| stack of 2 rings of 10 atoms | 3.0 | 6.1 × 5.8 × 2.2 | 10.7 |
| block of 2 × 2 × 5 atoms | 3.6 | 7.6 × 2.3 × 2.3 | 31.3 |
| hollow cage | 3.0 | 5.6 × 5.4 × 4.1 | 0.0 |

Lowest (Å):
atom,x,y,z
O,0.736,-1.000,2.950
Zn,-0.792,0.267,2.847
Zn,1.568,0.291,1.827
O,0.340,1.728,2.430
Zn,-0.278,-2.051,1.741
O,-1.820,-0.811,1.677
O,2.132,0.016,0.028
O,0.389,-2.953,0.275
Zn,1.613,-1.690,-0.643
Zn,-0.282,2.552,0.899
Zn,1.609,1.440,-1.124
O,0.776,3.065,-0.588
Zn,-2.041,0.002,-0.036
O,-1.802,1.890,-0.183
Zn,-0.720,-2.604,-1.221
O,-1.769,-1.072,-1.591
O,0.820,-2.032,-2.339
O,0.420,1.255,-2.701
Zn,-0.216,-0.478,-2.665
Zn,-0.730,2.356,-1.674